Computed electron affinities of radicals (isolated molecules, 298.15 K, ±2 kJ/mol):

| radical | anion | electron affinity (kJ/mol) |
| --- | --- | --- |
| CC1C([O])CSC1CN | CC1C([O-])CSC1CN | 252 |
| CC1([S])COCC1C#N | CC1([S-])COCC1C#N | 276 |